# Conformers (calculated, gas phase, atoms numbered as in the SMILES, hydrogens last, ±0.4 kJ/mol)

## C#C[SiH2]OCC(C)(C)C

{"conformer": "1", "shape": "C2-Si3-O4-C5 -61°; Si3-O4-C5-C6 179°; O4-C5-C6-C7 179°", "relative_energy_kj_per_mol": 0.00}
{"conformer": "2", "shape": "C2-Si3-O4-C5 59°; Si3-O4-C5-C6 -166°; O4-C5-C6-C7 -179°", "relative_energy_kj_per_mol": 0.09}
{"conformer": "3", "shape": "C2-Si3-O4-C5 180°; Si3-O4-C5-C6 180°; O4-C5-C6-C7 -180°", "relative_energy_kj_per_mol": 4.23}
{"conformer": "4", "shape": "C2-Si3-O4-C5 132°; Si3-O4-C5-C6 178°; O4-C5-C6-C7 -61°", "relative_energy_kj_per_mol": 7.85}

## C[Si](C)(C)[C@@H]1CC[C@H]1C#N

{"conformer": "1", "shape": "C1-Si2-C5-C6 54°", "relative_energy_kj_per_mol": 0.00}
{"conformer": "2", "shape": "C1-Si2-C5-C6 170°", "relative_energy_kj_per_mol": 2.47}

## N#C[C@@H]1NCCCS1

{"conformer": "1", "shape": "C2 on C3 equatorial", "relative_energy_kj_per_mol": 0.00}
{"conformer": "2", "shape": "differs in other angles", "relative_energy_kj_per_mol": 20.15}
{"conformer": "3", "shape": "differs in other angles", "relative_energy_kj_per_mol": 20.33}
{"conformer": "4", "shape": "differs in other angles", "relative_energy_kj_per_mol": 20.90}